## Isomers of C9H14ClNS2, calculated (isolated molecules, 298.15 K, machine-learned potential, ±1 kJ/mol)

{"isomer": "C=CN1CSC[C@H]2CC[C@@H](Cl)S[C@@H]21", "delta_h_relative_to_the_lowest_isomer_listed_kj_per_mol": 0}
{"isomer": "C=CN1CSC[C@H]2CC[C@H](Cl)S[C@H]21", "delta_h_relative_to_the_lowest_isomer_listed_kj_per_mol": 11}
{"isomer": "C=CN1CSC[C@H]2CC[C@H](Cl)S[C@@H]21", "delta_h_relative_to_the_lowest_isomer_listed_kj_per_mol": 8}
{"isomer": "C=CN1CSC[C@H]2CC[C@@H](Cl)S[C@H]21", "delta_h_relative_to_the_lowest_isomer_listed_kj_per_mol": 4}